Distorted molecules, calculated positions (Å), displacements from the relaxed shape (Å), forces (eV/Å, ±0.009) and work on the way back, half of force times distance (eV). Atoms in the order of the SMILES, hydrogens last

**COC(=O)[C@H]1CC[C@H]1SC**

atom x y z dx dy dz Fx Fy Fz work
C1 0.197 -2.202 -2.057 0.000 0.000 0.000 0.157 0.049 -0.049 0.000
O2 0.220 -1.689 -0.722 0.000 0.000 0.000 0.114 0.331 0.704 0.000
C3 0.959 -0.576 -0.570 0.000 0.000 0.000 -0.016 0.762 -2.445 0.000
O4 1.620 -0.093 -1.453 0.000 0.000 0.000 0.870 -0.549 -1.322 0.000
C5 0.841 0.223 0.603 0.032 0.244 -0.213 -2.298 -9.893 6.856 1.974
C6 1.819 1.104 1.126 0.000 0.000 0.000 2.257 2.809 -0.865 0.000
C7 0.772 2.145 0.674 0.000 0.000 0.000 -0.104 2.380 0.478 0.000
C8 -0.315 1.070 0.863 0.000 0.000 0.000 -1.268 2.083 -1.031 0.000
S9 -1.648 1.083 -0.331 0.000 0.000 0.000 -0.207 0.219 -0.053 0.000
C10 -2.660 -0.244 0.348 0.000 0.000 0.000 0.037 -0.083 0.000 0.000
H11 -0.246 -1.471 -2.728 0.000 0.000 0.000 -0.008 0.026 -0.004 0.000
H12 1.206 -2.431 -2.393 0.000 0.000 0.000 -0.036 0.000 0.003 0.000
H13 -0.405 -3.102 -2.015 0.000 0.000 0.000 -0.012 0.004 0.038 0.000
H14 0.704 -0.836 1.528 0.000 0.000 0.000 0.390 2.218 -2.239 0.000
H15 2.748 1.069 0.566 0.000 0.000 0.000 0.215 0.356 0.070 0.000
H16 2.023 1.163 2.192 0.000 0.000 0.000 -0.358 -0.521 -0.078 0.000
H17 0.897 2.388 -0.380 0.000 0.000 0.000 -0.005 -0.026 -0.020 0.000
H18 0.662 3.058 1.253 0.000 0.000 0.000 0.016 0.205 -0.040 0.000
H19 -0.735 1.107 1.868 0.000 0.000 0.000 0.284 -0.395 -0.019 0.000
H20 -2.110 -1.182 0.339 0.000 0.000 0.000 -0.017 0.001 0.013 0.000
H21 -3.537 -0.337 -0.287 0.000 0.000 0.000 -0.006 0.016 -0.008 0.000
H22 -2.980 -0.003 1.360 0.000 0.000 0.000 -0.004 0.009 0.009 0.000

Sum of the work: 1.974 eV. Energy above the relaxed shape: 2.357 eV

**F/C=C/C=C\C=C\c1ccccc1**

atom x y z dx dy dz Fx Fy Fz work
F1 -0.620 1.183 -5.591 0.039 0.003 0.005 -0.328 -0.307 -0.465 0.008
C2 0.145 1.796 -4.698 0.020 -0.006 0.006 0.080 0.543 -0.746 0.003
C3 0.162 1.424 -3.439 -0.008 0.008 -0.009 -0.222 -0.671 0.673 0.005
C4 0.988 2.090 -2.483 -0.026 -0.001 -0.015 1.172 0.981 0.127 0.017
C5 1.140 1.742 -1.186 0.009 -0.036 -0.026 0.360 1.222 0.405 0.026
C6 0.430 0.721 -0.488 -0.013 0.011 -0.016 -0.111 -1.018 0.291 0.007
C7 0.607 0.447 0.821 -0.017 -0.020 -0.019 0.493 1.090 0.393 0.019
C8 -0.032 -0.563 1.642 -0.020 0.019 0.007 0.024 -0.603 -0.452 0.008
C9 -0.939 -1.470 1.088 0.023 0.000 -0.023 -0.823 -0.929 1.712 0.029
C10 -1.544 -2.452 1.920 -0.012 -0.003 0.011 0.313 0.616 -1.482 0.011
C11 -1.175 -2.557 3.247 -0.007 0.011 -0.002 -0.766 -0.996 0.184 0.003
C12 -0.246 -1.701 3.775 -0.016 -0.007 -0.008 1.127 0.755 1.103 0.016
C13 0.331 -0.708 2.987 -0.009 0.004 0.006 -0.118 0.147 0.026 -0.001
H14 0.703 2.614 -5.122 0.016 -0.003 0.016 0.093 0.098 -0.029 0.000
H15 -0.440 0.570 -3.151 0.008 -0.011 -0.021 0.017 0.122 0.012 0.001
H16 1.606 2.953 -2.847 0.006 0.032 -0.002 -0.714 -0.904 0.289 0.017
H17 1.795 2.384 -0.569 -0.008 0.008 -0.013 -0.293 -0.494 -0.383 -0.002
H18 -0.221 0.069 -1.050 0.013 -0.020 -0.007 -0.160 0.042 -0.162 0.001
H19 1.281 1.104 1.382 -0.036 0.000 0.000 -0.057 -0.145 -0.222 -0.001
H20 -1.247 -1.409 0.072 0.014 -0.015 -0.003 -0.066 0.075 -0.603 0.000
H21 -2.276 -3.138 1.481 -0.012 -0.015 -0.006 0.300 0.275 0.245 0.005
H22 -1.624 -3.341 3.857 -0.009 -0.008 -0.010 0.150 0.278 -0.090 0.001
H23 0.078 -1.786 4.831 0.019 -0.011 0.009 -0.340 0.001 -0.787 0.007
H24 1.059 -0.017 3.408 -0.012 0.015 0.007 -0.129 -0.178 -0.037 0.001

Sum of the work: 0.179 eV. Energy above the relaxed shape: 0.179 eV

**O=C(COC(F)(F)F)/N=C\C(F)F**

atom x y z dx dy dz Fx Fy Fz work
O1 -1.406 1.728 -1.219 -0.019 -0.030 0.037 0.433 -0.650 -0.571 0.005
C2 -0.675 0.764 -1.047 0.003 -0.059 -0.062 -0.724 2.578 1.357 0.119
C3 -1.264 -0.491 -0.567 -0.004 -0.007 -0.073 -0.022 -0.727 0.651 0.021
O4 -0.087 -1.259 0.067 0.143 0.006 -0.038 -3.264 -1.677 -1.797 0.204
C5 -0.523 -2.560 0.361 0.061 -0.039 -0.051 -1.785 2.375 1.827 0.147
F6 -1.560 -2.496 1.267 0.068 0.069 0.021 0.250 0.229 -0.534 -0.011
F7 0.433 -3.119 1.035 -0.010 -0.009 0.044 0.871 -1.061 -0.874 0.019
F8 -1.062 -3.274 -0.637 -0.135 -0.043 0.031 1.543 0.411 0.181 0.110
N9 0.685 0.858 -1.210 -0.006 0.054 0.061 -0.782 -0.781 -1.199 0.055
C10 1.485 1.387 -0.434 -0.087 0.055 0.106 5.103 0.139 -2.343 0.342
C11 1.362 2.035 0.869 0.041 0.020 0.082 -2.970 -4.152 -1.474 0.163
F12 0.104 1.449 1.310 -0.109 -0.066 -0.066 2.369 1.564 1.122 0.218
F13 2.459 1.800 1.535 0.082 0.031 -0.062 0.179 -0.288 1.843 0.054
H14 -1.738 -0.885 -1.544 -0.047 0.122 -0.196 0.701 -0.510 1.941 0.238
H15 -2.040 -0.218 0.257 0.000 0.033 0.030 1.411 -0.800 -1.639 0.038
H16 2.617 1.525 -0.844 0.009 0.199 0.022 -2.442 -0.466 0.906 0.047
H17 1.268 2.997 0.586 0.065 -0.096 -0.102 -0.871 3.817 0.603 0.242

Sum of the work: 2.013 eV. Energy above the relaxed shape: 2.113 eV

**C[C@H](CC=O)CC(=O)O**

atom x y z dx dy dz Fx Fy Fz work
C1 -0.144 -1.849 -0.549 0.000 0.000 0.000 1.472 0.029 -1.792 0.000
C2 -0.198 -0.464 0.084 0.000 0.000 0.000 0.078 0.008 -0.138 0.000
C3 -0.743 0.569 -0.910 0.000 0.000 0.000 0.019 0.000 -0.025 0.000
C4 -2.183 0.299 -1.233 0.000 0.000 0.000 -0.015 -0.005 0.026 0.000
O5 -2.610 0.064 -2.337 0.000 0.000 0.000 -0.003 0.003 -0.011 0.000
C6 1.184 -0.059 0.575 0.000 0.000 0.000 0.013 0.018 0.031 0.000
C7 1.180 1.166 1.447 0.000 0.000 0.000 -0.022 -0.024 -0.001 0.000
O8 0.206 1.700 1.912 0.000 0.000 0.000 0.019 -0.002 -0.005 0.000
O9 2.431 1.608 1.683 0.000 0.000 0.000 -0.005 0.009 0.007 0.000
H10 0.207 -2.591 0.168 0.000 0.000 0.000 0.071 -0.015 -0.063 0.000
H11 0.605 -1.855 -1.488 0.069 0.000 -0.086 -1.644 0.003 2.046 0.145
H12 -1.123 -2.163 -0.907 0.000 0.000 0.000 0.044 0.004 -0.094 0.000
H13 -0.864 -0.488 0.950 0.000 0.000 0.000 -0.016 -0.025 0.010 0.000
H14 -0.691 1.563 -0.459 0.000 0.000 0.000 -0.003 0.008 0.003 0.000
H15 -0.165 0.560 -1.835 0.000 0.000 0.000 -0.014 -0.005 0.033 0.000
H16 -2.868 0.316 -0.363 0.000 0.000 0.000 0.011 -0.003 -0.011 0.000
H17 1.631 -0.862 1.167 0.000 0.000 0.000 -0.002 0.006 -0.004 0.000
H18 1.866 0.114 -0.260 0.000 0.000 0.000 -0.008 -0.008 -0.008 0.000
H19 2.344 2.372 2.268 0.000 0.000 0.000 0.004 -0.001 -0.004 0.000

Sum of the work: 0.145 eV. Energy above the relaxed shape: 0.160 eV